Computed geometry (isolated molecules, Å, at the energy minimum):

22
C9H12S
H 1.545 0.956 1.648
C 0.557 0.562 1.451
H -0.159 -0.978 -4.599
C -0.620 2.365 2.644
H -0.760 -0.986 2.308
C -0.595 -0.820 -0.430
S 1.106 -0.730 -2.567
H 1.013 -1.285 2.605
H -1.490 1.147 1.184
H 0.483 -2.543 -4.035
H -1.290 -1.048 -2.407
C 0.261 -0.793 2.007
C 0.510 -0.639 0.527
C 0.693 -1.483 -4.150
H 1.558 -1.356 -4.795
C -0.436 -0.906 -1.757
H 1.475 -0.967 0.162
H -1.604 -0.892 -0.041
H -0.718 3.509 4.598
H -0.331 2.304 0.571
C -0.527 1.613 1.392
C -0.670 2.971 3.685
SMILES: C#CC[C@H]1C[C@H]1/C=C\SC

22
C9H12S
C 0.714 0.566 0.694
C 3.020 3.406 -0.633
S 1.924 2.999 0.739
C -2.577 -2.386 -1.923
H -1.080 -0.870 2.114
H -2.904 -2.357 1.252
H 1.094 0.436 1.703
H 0.899 -2.114 1.288
H 0.678 1.828 -0.996
H 3.714 2.594 -0.831
C -0.144 -0.502 0.160
C -1.111 -1.199 1.083
H -0.482 -0.371 -0.860
C -2.555 -2.018 -0.776
H -3.165 -0.704 0.726
C 1.033 1.675 0.019
H -0.055 -2.695 -0.159
H 2.441 3.629 -1.527
H 3.575 4.294 -0.342
C 0.095 -1.932 0.591
H -2.609 -2.712 -2.933
C -2.505 -1.566 0.613
SMILES: C#CC[C@H]1C[C@@H]1/C=C/SC

31
C15H16
C -0.359 -2.371 -0.253
H 2.136 -0.758 2.633
H 0.375 -3.949 1.854
C -0.407 2.087 -0.693
C -1.643 2.639 -1.024
H -1.566 -2.129 -1.926
C 0.322 -1.910 0.969
H 0.549 -2.605 3.073
H -3.633 2.174 -1.680
H 0.781 0.319 -0.490
H 2.203 -2.952 0.479
C -1.873 4.123 -0.969
H 0.413 2.741 -0.423
C -2.466 0.397 -1.430
H 3.490 -1.845 2.396
C -1.235 -0.159 -1.070
H -2.510 4.452 -1.789
C 0.647 -2.921 2.045
C -2.668 1.770 -1.401
H -3.274 -0.258 -1.731
C -1.056 -1.619 -1.116
H -2.366 4.405 -0.037
H 0.057 -0.920 1.314
C -0.200 0.712 -0.717
C 3.714 0.361 0.082
H -0.308 -3.439 -0.443
C 3.258 -0.393 0.905
H 4.122 1.024 -0.640
C 2.683 -1.324 1.877
C 1.750 -2.321 1.232
H -0.933 4.668 -1.026
SMILES: C#CC[C@H]1C[C@@H]1/C=C\c1ccc(C)cc1